# Bonds broken and formed (calculated, isolated molecules, 298.15 K, bond dissociation enthalpies in kcal/mol, ±0.6 kcal/mol)

C#Cc1cccc(C(=O)NCO)c1 + hydrogen peroxide (OO) → C#Cc1cccc(O)c1 + O=C(O)NCO; broken C-C in C#Cc1cccc(C(=O)NCO)c1 102.7, O-O in hydrogen peroxide (OO) 50.1; formed C-O in C#Cc1cccc(O)c1 111.5, C-O in O=C(O)NCO 110.6; ΔH 152.8 - 222.1 = -69.3 kcal/mol

CC(=O)C1CCC(=O)O1 + chlorine (ClCl) → CC(=O)C1OC(=O)CC1Cl + hydrogen chloride (Cl); broken C-H in CC(=O)C1CCC(=O)O1 98.3, Cl-Cl in chlorine (ClCl) 57.8; formed C-Cl in CC(=O)C1OC(=O)CC1Cl 81.1, H-Cl in hydrogen chloride (Cl) 103.0; ΔH 156.1 - 184.1 = -28.0 kcal/mol